Computed electron affinities of radicals (gas phase, 298.15 K, ±0.4 kcal/mol):

radical,anion,electron affinity (kcal/mol)
[CH2]S(=O)(=O)CC=O,[CH2-]S(=O)(=O)CC=O,60.7
CS(=O)(=O)[CH]C=O,CS(=O)(=O)[CH-]C=O,76.9